Calculated isomers (isolated molecules, 298.15 K)

C5H9NO2 (±0.4 kcal/mol)

| isomer | ΔH relative to the lowest isomer listed (kcal/mol) |
| --- | --- |
| CN(C)/C=C/C(=O)O | 0.0 |
| CO/C=N/CC(C)=O | 16.2 |
| CC(=O)/C=N/CCO | 16.9 |

C13H24O (±0.6 kcal/mol)

| isomer | ΔH relative to the lowest isomer listed (kcal/mol) |
| --- | --- |
| CC(C)(C)[C@H]1CC[C@@H]2CCOC[C@H]2C1 | 0.0 |
| CCO[C@H]1CC[C@H]2CCCCC[C@@H]2C1 | 6.2 |
| CC(C)[C@H]1CCO[C@H]2CCCCC[C@@H]21 | 7.2 |
| OCC[C@H]1CCC[C@H]2CCC[C@@H]2CC1 | 8.8 |
| C1CCC(C[C@H]2CCCCOC2)CC1 | 13.3 |
| CC[C@]12CCCCC[C@H]1CCCOC2 | 15.1 |

C8H10O (±0.4 kcal/mol)

| isomer | ΔH relative to the lowest isomer listed (kcal/mol) |
| --- | --- |
| 2-cyclobutylfuran (c1coc(C2CCC2)c1) | 0.0 |
| C=C/C=C/C(=O)C(=C)C | 3.1 |
| C=C/C=C(\C)C(=O)C=C | 4.7 |
| OC[C@@H]1[C@H]2C=CC=C[C@H]21 | 6.4 |
| C=CCC#CCC(C)=O | 21.1 |
| C#CC/C(O)=C/CC=C | 33.8 |
| CC(=O)C[C@@H]1[C@H]2C=C[C@H]21 | 34.9 |
| C=C[C@H]1C=C1CC(C)=O | 38.2 |
| C#CC[C@H]1C[C@@H]1/C=C\O | 39.6 |
| C#CC/C=C/C=C/OC | 42.4 |
| CC#CC=C=CCCO | 45.2 |
| C1=C(C2CC2)[C@H]1[C@H]1CO1 | 70.9 |

C7H9NO3 (±0.2 kcal/mol)

| isomer | ΔH relative to the lowest isomer listed (kcal/mol) |
| --- | --- |
| NC(=O)/C=C/C=C/CC(=O)O | 0.0 |
| NC(=O)/C=C/C=C\CC(=O)O | 0.9 |
| NC(=O)/C=C\C=C\CC(=O)O | 1.0 |
| NC(=O)/C=C\C=C/CC(=O)O | 3.4 |

C6H7F4N (±0.5 kcal/mol)

| isomer | ΔH relative to the lowest isomer listed (kcal/mol) |
| --- | --- |
| C=C[C@H](F)N/C=C/C(F)(F)F | 0.0 |
| C=C[C@H](N/C=C\F)C(F)(F)F | 9.8 |

C7H14OSi (±0.4 kcal/mol)

| isomer | ΔH relative to the lowest isomer listed (kcal/mol) |
| --- | --- |
| C[Si](C)(C)[C@H]1C[C@@H]1C=O | 0.0 |
| OCC[C@H]1C[C@@H]1/C=C/[SiH3] | 42.8 |
| COC[C@H]1C[C@@H]1/C=C/[SiH3] | 54.6 |

C13H22O (±0.2 kcal/mol)

| isomer | ΔH relative to the lowest isomer listed (kcal/mol) |
| --- | --- |
| C=C[C@H]1CCCC[C@@H]2CCC[C@]21OC | 0.0 |
| C=C[C@H]1CCCC[C@H]2CCC[C@@]21OC | 0.5 |
| C=C[C@H]1CCCC[C@@H]2CCC[C@@]21OC | 0.7 |
| C=C[C@H]1CCCC[C@H]2CCC[C@]21OC | 0.8 |

C15H14F3N3O3 (±0.3 kcal/mol)

| isomer | ΔH relative to the lowest isomer listed (kcal/mol) |
| --- | --- |
| C#C[C@]1(NC(=O)c2cc(C#N)n(CO)c2)CCC[C@@H]1OC(F)(F)F | 0.0 |
| C#C[C@]1(NC(=O)c2cc(C#N)n(CO)c2)CCC[C@H]1OC(F)(F)F | 0.5 |